# Computed vibrations (isolated molecules, harmonic)

## N#CCCc1cccc(C2CCC2)c1, C13H15N

Frequencies (harmonic, cm-1): 27, 50, 52, 102, 113, 143, 171, 232, 297, 324, 338, 364, 384, 462, 523, 541, 551, 637, 650, 717, 723, 784, 808, 818, 831, 902, 910, 917, 930, 939, 956, 980, 991, 994, 1017, 1032, 1043, 1050, 1103, 1139, 1183, 1186, 1200, 1206, 1242, 1246, 1257, 1260, 1263, 1280, 1284, 1318, 1347, 1354, 1377, 1397, 1476, 1482, 1486, 1493, 1496, 1516, 1531, 1637, 1657, 2295, 3053, 3055, 3061, 3062, 3065, 3068, 3104, 3114, 3116, 3122, 3135, 3166, 3167, 3175, 3198
Zero-point energy: 155.4 kcal/mol
Entropy at 298.15 K (vibrations below 60 cm^-1 counted as 60): 474.0 J/(mol K)
Rotational constants (GHz): 0.922, 0.515, 0.372

## N#CCCc1cccc(Cl)c1, C9H8ClN

Frequencies (harmonic, cm-1): 25, 67, 121, 160, 194, 249, 305, 362, 392, 421, 446, 517, 531, 615, 692, 707, 796, 824, 852, 895, 920, 955, 996, 1004, 1017, 1041, 1106, 1123, 1184, 1192, 1237, 1247, 1310, 1337, 1360, 1376, 1466, 1479, 1497, 1516, 1625, 1648, 2298, 3060, 3064, 3109, 3118, 3188, 3189, 3204, 3219
Zero-point energy: 91.9 kcal/mol
Entropy at 298.15 K (vibrations below 60 cm^-1 counted as 60): 416.7 J/(mol K)
Rotational constants (GHz): 1.935, 0.514, 0.457

## N#CCc1cccc(CCF)c1, C10H10FN

Frequencies (harmonic, cm-1): 12, 32, 81, 123, 146, 198, 238, 280, 346, 376, 427, 438, 457, 512, 598, 638, 714, 747, 796, 864, 880, 894, 923, 962, 968, 999, 1015, 1020, 1054, 1104, 1124, 1176, 1197, 1223, 1243, 1262, 1282, 1309, 1348, 1356, 1380, 1422, 1471, 1478, 1481, 1520, 1531, 1641, 1659, 2302, 3047, 3056, 3058, 3097, 3097, 3117, 3173, 3174, 3190, 3205
Zero-point energy: 110.7 kcal/mol
Entropy at 298.15 K (vibrations below 60 cm^-1 counted as 60): 439.2 J/(mol K)
Rotational constants (GHz): 1.866, 0.495, 0.410